## Acidities of C=COC(=O)CP(C)C, calculated (gas phase, 298.15 K, from a machine-learned potential, ±0.5 kcal/mol)

{"ion_formed": "C=COC(=O)[CH-]P(C)C", "atom": "C", "deprotonation_enthalpy_kcal_per_mol": 350.8}